Bond dissociation enthalpy by substituent, calculated (isolated molecules, 298.15 K, from a machine-learned potential, ±0.5 kcal/mol)

{"substituent": "cyclopropyl", "molecule": "Fc1ccc2nc(C3CC3)[nH]c2c1", "product": "Fc1[c]cc2nc(C3CC3)[nH]c2c1 + [H]", "bond_dissociation_enthalpy_kcal_per_mol": 113.9}
{"substituent": "isopropyl", "molecule": "CC(C)c1nc2ccc(F)cc2[nH]1", "product": "CC(C)c1nc2c[c]c(F)cc2[nH]1 + [H]", "bond_dissociation_enthalpy_kcal_per_mol": 115.4}
{"substituent": "ethyl", "molecule": "CCc1nc2ccc(F)cc2[nH]1", "product": "CCc1nc2c[c]c(F)cc2[nH]1 + [H]", "bond_dissociation_enthalpy_kcal_per_mol": 115.4}
{"substituent": "methoxy", "molecule": "COc1nc2ccc(F)cc2[nH]1", "product": "COc1nc2c[c]c(F)cc2[nH]1 + [H]", "bond_dissociation_enthalpy_kcal_per_mol": 115.5}
{"substituent": "phenyl", "molecule": "Fc1ccc2nc(-c3ccccc3)[nH]c2c1", "product": "Fc1[c]cc2nc(-c3ccccc3)[nH]c2c1 + [H]", "bond_dissociation_enthalpy_kcal_per_mol": 115.5}
{"substituent": "acetoxy", "molecule": "CC(=O)Oc1nc2ccc(F)cc2[nH]1", "product": "CC(=O)Oc1nc2c[c]c(F)cc2[nH]1 + [H]", "bond_dissociation_enthalpy_kcal_per_mol": 115.5}
{"substituent": "mercapto", "molecule": "Fc1ccc2nc(S)[nH]c2c1", "product": "Fc1[c]cc2nc(S)[nH]c2c1 + [H]", "bond_dissociation_enthalpy_kcal_per_mol": 115.5}
{"substituent": "methoxycarbonyl", "molecule": "COC(=O)c1nc2ccc(F)cc2[nH]1", "product": "COC(=O)c1nc2c[c]c(F)cc2[nH]1 + [H]", "bond_dissociation_enthalpy_kcal_per_mol": 115.6}
{"substituent": "formyl", "molecule": "O=Cc1nc2ccc(F)cc2[nH]1", "product": "O=Cc1nc2c[c]c(F)cc2[nH]1 + [H]", "bond_dissociation_enthalpy_kcal_per_mol": 115.7}
{"substituent": "methylsulfonyl", "molecule": "CS(=O)(=O)c1nc2ccc(F)cc2[nH]1", "product": "CS(=O)(=O)c1nc2c[c]c(F)cc2[nH]1 + [H]", "bond_dissociation_enthalpy_kcal_per_mol": 115.7}
{"substituent": "carboxy", "molecule": "O=C(O)c1nc2ccc(F)cc2[nH]1", "product": "O=C(O)c1nc2c[c]c(F)cc2[nH]1 + [H]", "bond_dissociation_enthalpy_kcal_per_mol": 115.8}
{"substituent": "nitro", "molecule": "O=[N+]([O-])c1nc2ccc(F)cc2[nH]1", "product": "O=[N+]([O-])c1nc2c[c]c(F)cc2[nH]1 + [H]", "bond_dissociation_enthalpy_kcal_per_mol": 115.9}